Calculated electron affinities of radicals (isolated molecules, 298.15 K, from a machine-learned potential, ±0.5 kcal/mol)

{"radical": "CC(O[N+](=O)[O-])B([O])O", "anion": "CC(O[N+](=O)[O-])B([O-])O", "electron_affinity_kcal_per_mol": 84.1}